**Conformers, calculated (gas phase, atoms numbered as in the SMILES, hydrogens last, ±0.004 eV)**

**OCCc1cc(C2CC2)on1**

conformer: shape | ΔE (eV)
1: H12-O1-C2-C3 -65°; O1-C2-C3-C4 64°; C2-C3-C4-C5 172°; C5-C6-C7-C8 -71°; hydrogen bond O1-H···N11 2.14 Å | 0.000
2: H12-O1-C2-C3 67°; O1-C2-C3-C4 -64°; C2-C3-C4-C5 -174°; C5-C6-C7-C8 -10°; hydrogen bond O1-H···N11 2.16 Å | 0.000
3: H12-O1-C2-C3 -66°; O1-C2-C3-C4 65°; C2-C3-C4-C5 171°; C5-C6-C7-C8 38°; hydrogen bond O1-H···N11 2.14 Å | 0.002
4: H12-O1-C2-C3 -68°; O1-C2-C3-C4 62°; C2-C3-C4-C5 -79°; C5-C6-C7-C8 70° | 0.079
5: H12-O1-C2-C3 72°; O1-C2-C3-C4 68°; C2-C3-C4-C5 -54°; C5-C6-C7-C8 -35° | 0.111

**C[C@@H]([C@@H]1CSc2snnc2C1)n1cnnn1**

1: C1-C2-C3-C4 -55°; C1-C2-N12-C13 117° | 0.000
2: C1-C2-C3-C4 -175°; C1-C2-N12-C13 -36° | 0.069
3: C1-C2-C3-C4 49°; C1-C2-N12-C13 132° | 0.077
4: C1-C2-C3-C4 -52°; C1-C2-N12-C13 -57° | 0.090
5: C1-C2-C3-C4 174°; C1-C2-N12-C13 124° | 0.091

**CC[C@@H](C#N)P(C)C**

1: C1-C2-C3-C4 62°; C2-C3-P6-C7 -75° | 0.000
2: C1-C2-C3-C4 169°; C2-C3-P6-C7 -178° | 0.039
3: C1-C2-C3-C4 62°; C2-C3-P6-C7 76° | 0.069
4: C1-C2-C3-C4 -59°; C2-C3-P6-C7 72° | 0.092
5: C1-C2-C3-C4 60°; C2-C3-P6-C7 47° | 0.130